# Isomers of C10H12BNO4 (computed, gas phase, 298.15 K, ±0.7 kcal/mol)

isomer	enthalpy above the lowest of these (kcal/mol)
Nc1ccc(/C(O)=C/C(=O)CB(O)O)cc1	0.0
Nc1ccc(CC(=O)/C=C(\O)B(O)O)cc1	10.0
N#Cc1ccc([C@H](O)[C@@H](O)CB(O)O)cc1	13.5
C=C[C@H](OC(=O)Cc1ccncc1)B(O)O	25.6
O=[N+]([O-])c1ccc([C@H]2CC[C@@H]2B(O)O)cc1	88.7